Calculated bond strengths (isolated molecules, 298.15 K, ±0.5 kcal/mol)

CC(C)N1CC(C2CC2)CC1=O

| bond | radicals formed | bond dissociation enthalpy (kcal/mol) |
| --- | --- | --- |
| C-C | [CH3] (methyl radical) + C[CH]N1CC(C2CC2)CC1=O | 82.9 |
| C-N | C[CH]C (isopropyl radical) + O=C1CC(C2CC2)C[N]1 | 94.2 |
| C-C | CC(C)N1C[CH]CC1=O + [CH]1CC1 | 97.1 |
| C-H | [CH2]C(C)N1CC(C2CC2)CC1=O + [H] (hydrogen atom) | 101.9 |
| C-H | C[C](C)N1CC(C2CC2)CC1=O + [H] (hydrogen atom) | 94.9 |
| C-H | CC(C)N1[CH]C(C2CC2)CC1=O + [H] (hydrogen atom) | 92.3 |
| C-H | CC(C)N1C[C](C2CC2)CC1=O + [H] (hydrogen atom) | 94.8 |
| C-H | CC(C)N1CC([C]2CC2)CC1=O + [H] (hydrogen atom) | 106.6 |
| C-H | CC(C)N1CC(C2[CH]C2)CC1=O + [H] (hydrogen atom) | 108.9 |
| C-H | CC(C)N1CC(C2CC2)[CH]C1=O + [H] (hydrogen atom) | 95.5 |

CC(C)N1CC(CN)CC1=O

| bond | radicals formed | bond dissociation enthalpy (kcal/mol) |
| --- | --- | --- |
| C-C | [CH3] (methyl radical) + C[CH]N1CC(CN)CC1=O | 83.3 |
| C-N | C[CH]C (isopropyl radical) + NCC1C[N]C(=O)C1 | 94.5 |
| C-C | CC(C)N1C[CH]CC1=O + [CH2]N | 81.4 |
| C-N | [CH2]C1CC(=O)N(C(C)C)C1 + [NH2] (amino radical) | 86.6 |
| C-H | [CH2]C(C)N1CC(CN)CC1=O + [H] (hydrogen atom) | 102.2 |
| C-H | C[C](C)N1CC(CN)CC1=O + [H] (hydrogen atom) | 94.9 |
| C-H | CC(C)N1[CH]C(CN)CC1=O + [H] (hydrogen atom) | 92.8 |
| C-H | CC(C)N1C[C](CN)CC1=O + [H] (hydrogen atom) | 97.2 |
| C-H | CC(C)N1CC([CH]N)CC1=O + [H] (hydrogen atom) | 92.7 |
| N-H | CC(C)N1CC(C[NH])CC1=O + [H] (hydrogen atom) | 99.4 |
| C-H | CC(C)N1CC(CN)[CH]C1=O + [H] (hydrogen atom) | 95.9 |

CC(C)N1CC(CO)CC1=O

| bond | radicals formed | bond dissociation enthalpy (kcal/mol) |
| --- | --- | --- |
| C-C | [CH3] (methyl radical) + C[CH]N1CC(CO)CC1=O | 82.6 |
| C-N | C[CH]C (isopropyl radical) + O=C1CC(CO)C[N]1 | 94.2 |
| C-C | CC(C)N1C[CH]CC1=O + [CH2]O | 85.2 |
| C-O | [CH2]C1CC(=O)N(C(C)C)C1 + [OH] (hydroxyl radical) | 94.6 |
| C-H | [CH2]C(C)N1CC(CO)CC1=O + [H] (hydrogen atom) | 102.7 |
| C-H | C[C](C)N1CC(CO)CC1=O + [H] (hydrogen atom) | 94.9 |
| C-H | CC(C)N1[CH]C(CO)CC1=O + [H] (hydrogen atom) | 92.5 |
| C-H | CC(C)N1C[C](CO)CC1=O + [H] (hydrogen atom) | 97.6 |
| C-H | CC(C)N1CC([CH]O)CC1=O + [H] (hydrogen atom) | 95.2 |
| O-H | CC(C)N1CC(C[O])CC1=O + [H] (hydrogen atom) | 104.6 |
| C-H | CC(C)N1CC(CO)[CH]C1=O + [H] (hydrogen atom) | 95.7 |

CC(C)N1CC(Cc2ccccc2)CC1=O

| bond | radicals formed | bond dissociation enthalpy (kcal/mol) |
| --- | --- | --- |
| C-C | [CH3] (methyl radical) + C[CH]N1CC(Cc2ccccc2)CC1=O | 83.3 |
| C-N | C[CH]C (isopropyl radical) + O=C1CC(Cc2ccccc2)C[N]1 | 94.9 |
| C-C | CC(C)N1C[CH]CC1=O + [CH2]c1ccccc1 (benzyl radical) | 76.8 |
| C-C | [CH2]C1CC(=O)N(C(C)C)C1 + [c]1ccccc1 (phenyl radical) | 103.9 |
| C-H | [CH2]C(C)N1CC(Cc2ccccc2)CC1=O + [H] (hydrogen atom) | 102.2 |
| C-H | C[C](C)N1CC(Cc2ccccc2)CC1=O + [H] (hydrogen atom) | 95.0 |
| C-H | CC(C)N1[CH]C(Cc2ccccc2)CC1=O + [H] (hydrogen atom) | 92.3 |
| C-H | CC(C)N1C[C](Cc2ccccc2)CC1=O + [H] (hydrogen atom) | 97.2 |
| C-H | CC(C)N1CC([CH]c2ccccc2)CC1=O + [H] (hydrogen atom) | 89.2 |
| C-H | CC(C)N1CC(Cc2[c]cccc2)CC1=O + [H] (hydrogen atom) | 112.4 |
| C-H | CC(C)N1CC(Cc2c[c]ccc2)CC1=O + [H] (hydrogen atom) | 112.5 |
| C-H | CC(C)N1CC(Cc2cc[c]cc2)CC1=O + [H] (hydrogen atom) | 113.0 |
| C-H | CC(C)N1CC(Cc2ccccc2)[CH]C1=O + [H] (hydrogen atom) | 96.0 |